Conformers, computed (isolated molecules, atoms numbered as in the SMILES, hydrogens last, from a machine-learned potential, ±0.4 kJ/mol):

COC(=O)[C@H]1CCC[C@H](O)C1:

conformer	shape	ΔE (kJ/mol)
1	C1-O2-C3-O4 1°; O2-C3-C5-C6 71°; C8-C9-O10-H23 177°; C3 on C5 equatorial; O10 on C9 axial	0.00
2	C1-O2-C3-O4 0°; O2-C3-C5-C6 -69°; C8-C9-O10-H23 58°; C3 on C5 equatorial; O10 on C9 axial	4.08
3	C1-O2-C3-O4 0°; O2-C3-C5-C6 -67°; C8-C9-O10-H23 -57°; C3 on C5 equatorial; O10 on C9 axial	8.13
4	C1-O2-C3-O4 1°; O2-C3-C5-C6 66°; C8-C9-O10-H23 175°	22.73

COC(=O)[C@H]1CCC[C@@H](O)C1:

conformer	shape	ΔE (kJ/mol)
1	C1-O2-C3-O4 1°; O2-C3-C5-C6 38°; C8-C9-O10-H23 142°; C3 on C5 axial; O10 on C9 axial; hydrogen bond O10-H···O4 2.07 Å	0.00
2	C1-O2-C3-O4 -1°; O2-C3-C5-C6 163°; C8-C9-O10-H23 -56°; C3 on C5 equatorial; O10 on C9 equatorial	2.42
3	C1-O2-C3-O4 1°; O2-C3-C5-C6 83°; C8-C9-O10-H23 65°; C3 on C5 equatorial; O10 on C9 equatorial	2.73
4	C1-O2-C3-O4 1°; O2-C3-C5-C6 78°; C8-C9-O10-H23 -57°; C3 on C5 equatorial; O10 on C9 equatorial	3.20
5	C1-O2-C3-O4 0°; O2-C3-C5-C6 -62°; C8-C9-O10-H23 -57°; C3 on C5 equatorial; O10 on C9 equatorial	5.20